# Bond lengths and angles (computed, gas phase, atoms numbered as in the SMILES, hydrogens last)

## CC[C@@]12C[C@@H]3C[C@@H](S)OC[C@@]3(NN)[C@H]1[C@H](Cl)[C@H](NCN)O2

bond: length (Å)
- C1-C2: 1.523
- C2-C3: 1.546
- C3-C4: 1.533
- C4-C5: 1.537
- C5-C6: 1.514
- C6-C7: 1.541
- C7-S8: 1.837
- C7-O9: 1.414
- O9-C10: 1.435
- C10-C11: 1.522
- C11-N12: 1.478
- N12-N13: 1.429
- C11-C14: 1.540
- C14-C15: 1.503
- C15-Cl16: 1.785
- C15-C17: 1.602
- C17-N18: 1.416
- N18-C19: 1.450
- C19-N20: 1.448
- C17-O21: 1.444
- C14-C3: 1.530
- O21-C3: 1.424
- C11-C5: 1.555

angle: value (degrees)
- C1-C2-C3: 112.9
- C2-C3-C4: 113.1
- C2-C3-C14: 115.7
- C2-C3-O21: 107.7
- C4-C3-C14: 100.1
- C4-C3-O21: 118.9
- C14-C3-O21: 100.8
- C3-C4-C5: 97.0
- C4-C5-C6: 125.8
- C4-C5-C11: 105.8
- C6-C5-C11: 110.1
- C5-C6-C7: 106.1
- C6-C7-S8: 108.3
- C6-C7-O9: 114.1

## CC[C@@]12C[C@@H]3C[C@H](S)OC[C@@]3(NN)[C@H]1[C@H](Cl)[C@@H](NCN)O2

bond: length (Å)
- C1-C2: 1.524
- C2-C3: 1.538
- C3-C4: 1.539
- C4-C5: 1.541
- C5-C6: 1.512
- C6-C7: 1.562
- C7-S8: 1.831
- C7-O9: 1.419
- O9-C10: 1.429
- C10-C11: 1.525
- C11-N12: 1.471
- N12-N13: 1.424
- C11-C14: 1.529
- C14-C15: 1.499
- C15-Cl16: 1.784
- C15-C17: 1.556
- C17-N18: 1.418
- N18-C19: 1.460
- C19-N20: 1.451
- C17-O21: 1.472
- C14-C3: 1.524
- O21-C3: 1.432
- C11-C5: 1.555

angle: value (degrees)
- C1-C2-C3: 112.4
- C2-C3-C4: 113.1
- C2-C3-C14: 116.4
- C2-C3-O21: 107.4
- C4-C3-C14: 99.5
- C4-C3-O21: 119.1
- C14-C3-O21: 101.1
- C3-C4-C5: 98.1
- C4-C5-C6: 126.3
- C4-C5-C11: 107.5
- C6-C5-C11: 108.0
- C5-C6-C7: 106.0
- C6-C7-S8: 112.2
- C6-C7-O9: 113.1

## CC[C@@]12CC[C@@H](CN)[C@@H]1CCN[C@@H]2CCc1ccccc1

bond: length (Å)
- C1-C2: 1.525
- C2-C3: 1.536
- C3-C4: 1.548
- C4-C5: 1.528
- C5-C6: 1.528
- C6-C7: 1.516
- C7-N8: 1.462
- C6-C9: 1.533
- C9-C10: 1.523
- C10-C11: 1.531
- C11-N12: 1.467
- N12-C13: 1.461
- C13-C14: 1.525
- C14-C15: 1.533
- C15-C16: 1.504
- C16:C17: 1.394
- C17:C18: 1.392
- C18:C19: 1.390
- C19:C20: 1.392
- C20:C21: 1.390
- C9-C3: 1.564
- C21:C16: 1.396
- C13-C3: 1.550

angle: value (degrees)
- C1-C2-C3: 116.2
- C2-C3-C4: 112.8
- C2-C3-C9: 110.3
- C2-C3-C13: 108.4
- C4-C3-C9: 104.2
- C4-C3-C13: 111.8
- C9-C3-C13: 109.2
- C3-C4-C5: 106.0
- C4-C5-C6: 102.9
- C5-C6-C7: 114.4
- C5-C6-C9: 102.7
- C7-C6-C9: 113.2
- C6-C7-N8: 110.8
- C6-C9-C10: 115.3

## CC[C@@]12CC[C@H](CN)[C@@H]1CCN[C@@H]2CCc1ccccc1

bond: length (Å)
- C1-C2: 1.525
- C2-C3: 1.542
- C3-C4: 1.542
- C4-C5: 1.545
- C5-C6: 1.543
- C6-C7: 1.524
- C7-N8: 1.461
- C6-C9: 1.538
- C9-C10: 1.530
- C10-C11: 1.514
- C11-N12: 1.455
- N12-C13: 1.461
- C13-C14: 1.525
- C14-C15: 1.532
- C15-C16: 1.504
- C16:C17: 1.395
- C17:C18: 1.390
- C18:C19: 1.391
- C19:C20: 1.390
- C20:C21: 1.391
- C9-C3: 1.551
- C21:C16: 1.394
- C13-C3: 1.542

angle: value (degrees)
- C1-C2-C3: 116.9
- C2-C3-C4: 108.1
- C2-C3-C9: 110.8
- C2-C3-C13: 110.4
- C4-C3-C9: 101.9
- C4-C3-C13: 113.3
- C9-C3-C13: 112.1
- C3-C4-C5: 105.9
- C4-C5-C6: 106.7
- C5-C6-C7: 113.1
- C5-C6-C9: 103.7
- C7-C6-C9: 116.0
- C6-C7-N8: 115.9
- C6-C9-C10: 111.4

## CC[C@@]12CC[C@@H](N)C[C@H]1CC2

bond: length (Å)
- C1-C2: 1.525
- C2-C3: 1.535
- C3-C4: 1.520
- C4-C5: 1.542
- C5-C6: 1.540
- C6-N7: 1.463
- C6-C8: 1.539
- C8-C9: 1.508
- C9-C10: 1.541
- C10-C11: 1.560
- C9-C3: 1.537
- C11-C3: 1.556

angle: value (degrees)
- C1-C2-C3: 112.8
- C2-C3-C4: 111.8
- C2-C3-C9: 113.7
- C2-C3-C11: 108.6
- C4-C3-C9: 107.8
- C4-C3-C11: 126.1
- C9-C3-C11: 86.1
- C3-C4-C5: 107.2
- C4-C5-C6: 115.7
- C5-C6-N7: 107.9
- C5-C6-C8: 114.3
- N7-C6-C8: 109.5
- C6-C8-C9: 104.7
- C8-C9-C10: 134.1

## CC[C@@]12CC[C@H](N)C[C@H]1CC2

bond: length (Å)
- C1-C2: 1.525
- C2-C3: 1.534
- C3-C4: 1.519
- C4-C5: 1.543
- C5-C6: 1.544
- C6-N7: 1.468
- C6-C8: 1.546
- C8-C9: 1.507
- C9-C10: 1.540
- C10-C11: 1.561
- C9-C3: 1.537
- C11-C3: 1.555

angle: value (degrees)
- C1-C2-C3: 113.0
- C2-C3-C4: 112.1
- C2-C3-C9: 113.8
- C2-C3-C11: 108.6
- C4-C3-C9: 107.6
- C4-C3-C11: 126.0
- C9-C3-C11: 86.1
- C3-C4-C5: 107.2
- C4-C5-C6: 116.4
- C5-C6-N7: 108.3
- C5-C6-C8: 114.4
- N7-C6-C8: 107.9
- C6-C8-C9: 105.9
- C8-C9-C10: 133.7